**Computed reaction enthalpies from bond strengths (isolated molecules, 298.15 K, bond dissociation enthalpies in kJ/mol, machine-learned potential, ±2 kJ/mol)**

C=COCC=CCC(C)=O + ClCl -> C=COCC=CCl + CC(=O)CCl; broken C-C in C=COCC=CCC(C)=O 400, Cl-Cl in ClCl 242; formed C-Cl in C=COCC=CCl 399, C-Cl in CC(=O)CCl 319; ΔH 642 - 718 = -76 kJ/mol